Computed conformers (isolated molecules, atoms numbered as in the SMILES, hydrogens last, ±0.1 kcal/mol)

C=CO[C@H](/C=C\P(C)C)SC

| conformer | shape | ΔE (kcal/mol) |
| --- | --- | --- |
| 1 | C1-C2-O3-C4 2°; C2-O3-C4-C5 -81°; O3-C4-C5-C6 143°; C5-C6-P7-C8 -161°; O3-C4-S10-C11 -63° | 0.00 |
| 2 | C1-C2-O3-C4 -173°; C2-O3-C4-C5 -169°; O3-C4-C5-C6 151°; C5-C6-P7-C8 -154°; O3-C4-S10-C11 63° | 0.64 |
| 3 | C1-C2-O3-C4 -164°; C2-O3-C4-C5 63°; O3-C4-C5-C6 148°; C5-C6-P7-C8 107°; O3-C4-S10-C11 -58° | 1.06 |
| 4 | C1-C2-O3-C4 -169°; C2-O3-C4-C5 -173°; O3-C4-C5-C6 -19°; C5-C6-P7-C8 -175°; O3-C4-S10-C11 60° | 1.28 |
| 5 | C1-C2-O3-C4 167°; C2-O3-C4-C5 -79°; O3-C4-C5-C6 118°; C5-C6-P7-C8 -135°; O3-C4-S10-C11 -64° | 1.85 |

CC#CC[C@H](N)[SiH3]

| conformer | shape | ΔE (kcal/mol) |
| --- | --- | --- |
| 1 | C3-C4-C5-N6 63°; C4-C5-N6-H14 -57° | 0.00 |
| 2 | C3-C4-C5-N6 63°; C4-C5-N6-H14 60° | 0.04 |
| 3 | C3-C4-C5-N6 -56°; C4-C5-N6-H14 -62° | 0.07 |
| 4 | C3-C4-C5-N6 -62°; C4-C5-N6-H14 57° | 0.25 |
| 5 | C3-C4-C5-N6 65°; C4-C5-N6-H14 -63° | 0.98 |

18
CC#CC[C@H](N)[SiH3] conformer 1, 0.00 kcal/mol
C 0.43 -1.97 -2.50
C -0.24 -1.08 -1.55
C -0.80 -0.35 -0.76
C -1.40 0.54 0.23
C -0.33 1.19 1.13
N 0.62 2.06 0.42
Si 0.70 -0.06 2.10
H -0.18 -2.86 -2.67
H 0.59 -1.47 -3.45
H 1.39 -2.29 -2.11
H -2.11 -0.02 0.84
H -1.96 1.32 -0.28
H -0.85 1.81 1.86
H 1.08 1.53 -0.31
H 0.13 2.82 -0.03
H 1.75 -0.63 1.23
H 1.34 0.62 3.25
H -0.16 -1.15 2.60

18
CC#CC[C@H](N)[SiH3] conformer 2, 0.04 kcal/mol
C -1.45 1.51 -2.44
C -1.20 1.00 -1.09
C -1.01 0.56 0.02
C -0.71 0.01 1.34
C 0.72 -0.57 1.40
N 1.78 0.42 1.21
Si 1.04 -1.95 0.16
H -1.97 0.78 -3.04
H -2.06 2.41 -2.40
H -0.51 1.76 -2.94
H -1.43 -0.78 1.58
H -0.82 0.79 2.09
H 0.86 -1.00 2.39
H 1.74 1.14 1.92
H 1.65 0.89 0.31
H 1.33 -1.38 -1.17
H -0.15 -2.83 0.06
H 2.19 -2.75 0.60

18
CC#CC[C@H](N)[SiH3] conformer 3, 0.07 kcal/mol
C -1.84 -3.13 0.61
C -1.34 -1.85 0.11
C -0.94 -0.80 -0.32
C -0.40 0.48 -0.79
C 0.97 0.78 -0.16
N 0.97 0.78 1.31
Si 1.69 2.42 -0.73
H -2.88 -3.05 0.92
H -1.78 -3.90 -0.16
H -1.26 -3.47 1.46
H -1.10 1.28 -0.55
H -0.31 0.46 -1.88
H 1.66 -0.01 -0.47
H 0.36 1.51 1.65
H 0.60 -0.09 1.65
H 0.93 3.51 -0.09
H 3.11 2.52 -0.35
H 1.56 2.55 -2.20

18
CC#CC[C@H](N)[SiH3] conformer 4, 0.25 kcal/mol
C 1.10 1.97 -2.93
C 0.84 1.44 -1.59
C 0.64 1.01 -0.48
C 0.37 0.44 0.84
C -0.28 -0.94 0.74
N -1.56 -0.82 0.05
Si -0.59 -1.66 2.45
H 1.01 3.06 -2.93
H 2.10 1.71 -3.26
H 0.39 1.58 -3.65
H -0.31 1.11 1.39
H 1.30 0.38 1.41
H 0.43 -1.59 0.21
H -1.42 -0.39 -0.85
H -1.98 -1.73 -0.11
H -1.32 -0.68 3.29
H -1.40 -2.89 2.32
H 0.69 -2.00 3.10

C=C[C@H]1C[C@@H]1CC(C)=O

| conformer | shape | ΔE (kcal/mol) |
| --- | --- | --- |
| 1 | C1-C2-C3-C4 149°; C4-C5-C6-C7 -142°; C5-C6-C7-C8 -47° | 0.00 |
| 2 | C1-C2-C3-C4 22°; C4-C5-C6-C7 -152°; C5-C6-C7-C8 177° | 0.82 |
| 3 | C1-C2-C3-C4 -101°; C4-C5-C6-C7 -160°; C5-C6-C7-C8 174° | 0.83 |
| 4 | C1-C2-C3-C4 14°; C4-C5-C6-C7 -143°; C5-C6-C7-C8 -56° | 1.17 |
| 5 | C1-C2-C3-C4 17°; C4-C5-C6-C7 88°; C5-C6-C7-C8 -168° | 1.24 |